Computed conformers (isolated molecules, atoms numbered as in the SMILES, hydrogens last, machine-learned potential, ±0.4 kJ/mol):

C=C[C@H]1CC[C@H](S)[C@@H](O)C1:

conformer: shape, ΔE (kJ/mol)
1: C1-C2-C3-C4 118°; C5-C6-S7-H20 -57°; C6-C8-O9-H22 -50°; C2 on C3 equatorial; S7 on C6 equatorial; O9 on C8 equatorial, 0.0
2: C1-C2-C3-C4 -122°; C5-C6-S7-H20 -57°; C6-C8-O9-H22 -50°; C2 on C3 equatorial; S7 on C6 equatorial; O9 on C8 equatorial, 1.0
3: C1-C2-C3-C4 -2°; C5-C6-S7-H20 -58°; C6-C8-O9-H22 -50°; C2 on C3 equatorial; S7 on C6 equatorial; O9 on C8 equatorial, 1.4
4: C1-C2-C3-C4 118°; C5-C6-S7-H20 154°; C6-C8-O9-H22 -65°; C2 on C3 equatorial; S7 on C6 equatorial; O9 on C8 equatorial, 4.6
5: C1-C2-C3-C4 -120°; C5-C6-S7-H20 153°; C6-C8-O9-H22 -65°; C2 on C3 equatorial; S7 on C6 equatorial; O9 on C8 equatorial, 5.7

CS(=O)(=O)[C@H]1C[C@H]1NCc1ccc(Br)cc1Oc1nnns1:

1: C1-S2-C5-C6 -150°; C6-C7-N8-C9 -80°; C7-N8-C9-C10 -165°; N8-C9-C10-C11 -110°; C15-C16-O17-C18 87°; hydrogen bond N8-H···O4 2.07 Å, 0.0
2: C1-S2-C5-C6 89°; C6-C7-N8-C9 154°; C7-N8-C9-C10 172°; N8-C9-C10-C11 -103°; C15-C16-O17-C18 -85°; hydrogen bond N8-H···O4 2.28 Å, 5.0
3: C1-S2-C5-C6 -11°; C6-C7-N8-C9 166°; C7-N8-C9-C10 -173°; N8-C9-C10-C11 72°; C15-C16-O17-C18 -109°; hydrogen bond N8-H···N19 2.27 Å, 6.0
4: C1-S2-C5-C6 -143°; C6-C7-N8-C9 -84°; C7-N8-C9-C10 -171°; N8-C9-C10-C11 -139°; C15-C16-O17-C18 -128°; hydrogen bond N8-H···O3 2.11 Å, 6.4
5: C1-S2-C5-C6 -143°; C6-C7-N8-C9 -87°; C7-N8-C9-C10 63°; N8-C9-C10-C11 -107°; C15-C16-O17-C18 -89°; hydrogen bond N8-H···O3 2.13 Å, 14.0

CS(=O)(=O)[C@H]1C[C@@H]1NCc1ccc(Br)cc1Oc1nnns1:

1: C1-S2-C5-C6 87°; C6-C7-N8-C9 -156°; C7-N8-C9-C10 78°; N8-C9-C10-C11 -115°; C15-C16-O17-C18 84°, 0.0
2: C1-S2-C5-C6 84°; C6-C7-N8-C9 84°; C7-N8-C9-C10 -172°; N8-C9-C10-C11 -112°; C15-C16-O17-C18 85°, 9.3
3: C1-S2-C5-C6 80°; C6-C7-N8-C9 -151°; C7-N8-C9-C10 66°; N8-C9-C10-C11 -98°; C15-C16-O17-C18 83°, 9.7
4: C1-S2-C5-C6 -150°; C6-C7-N8-C9 -176°; C7-N8-C9-C10 76°; N8-C9-C10-C11 31°; C15-C16-O17-C18 -93°, 13.1
5: C1-S2-C5-C6 -144°; C6-C7-N8-C9 83°; C7-N8-C9-C10 69°; N8-C9-C10-C11 -115°; C15-C16-O17-C18 85°, 16.8

CNc1cc(CC[C@H](B(O)O)c2cnccc2CN)ccc1CN:

1: C1-N2-C3-C4 9°; C4-C5-C6-C7 -124°; C5-C6-C7-C8 45°; C6-C7-C8-B9 175°; C7-C8-B9-O10 -123°; hydrogen bond N2-H···N24 2.08 Å, 0.0
2: C1-N2-C3-C4 -13°; C4-C5-C6-C7 -65°; C5-C6-C7-C8 -56°; C6-C7-C8-B9 -70°; C7-C8-B9-O10 -19°; hydrogen bond O11-H···N19 1.87 Å, 8.8
3: C1-N2-C3-C4 -15°; C4-C5-C6-C7 96°; C5-C6-C7-C8 180°; C6-C7-C8-B9 -69°; C7-C8-B9-O10 162°; hydrogen bond O10-H···N19 1.86 Å, 11.8
4: C1-N2-C3-C4 12°; C4-C5-C6-C7 -63°; C5-C6-C7-C8 -57°; C6-C7-C8-B9 -73°; C7-C8-B9-O10 17°; hydrogen bond N2-H···N24 2.11 Å, 20.3
5: C1-N2-C3-C4 -12°; C4-C5-C6-C7 -66°; C5-C6-C7-C8 -69°; C6-C7-C8-B9 67°; C7-C8-B9-O10 -134°; hydrogen bond N2-H···N24 2.12 Å, 40.0

C=C(C)/C=C/c1cccc(C(C)(C)C)c1:

1: C1-C2-C4-C5 180°; C4-C5-C6-C7 -7°; C9-C10-C11-C12 118°, 0.0
2: C1-C2-C4-C5 178°; C4-C5-C6-C7 163°; C9-C10-C11-C12 179°, 0.2
3: C1-C2-C4-C5 -179°; C4-C5-C6-C7 -172°; C9-C10-C11-C12 -118°, 0.3
4: C1-C2-C4-C5 180°; C4-C5-C6-C7 -13°; C9-C10-C11-C12 60°, 0.4
5: C1-C2-C4-C5 35°; C4-C5-C6-C7 -166°; C9-C10-C11-C12 -59°, 12.9

C#CC[C@H](CC=O)CC(=O)O:

1: C2-C3-C4-C5 61°; C3-C4-C5-C6 68°; C4-C5-C6-O7 4°; C3-C4-C8-C9 -66°; C4-C8-C9-O10 -9°, 0.0
2: C2-C3-C4-C5 -57°; C3-C4-C5-C6 -64°; C4-C5-C6-O7 -2°; C3-C4-C8-C9 -72°; C4-C8-C9-O10 -6°, 3.2
3: C2-C3-C4-C5 -175°; C3-C4-C5-C6 70°; C4-C5-C6-O7 -113°; C3-C4-C8-C9 -168°; C4-C8-C9-O10 8°, 4.4
4: C2-C3-C4-C5 60°; C3-C4-C5-C6 153°; C4-C5-C6-O7 -14°; C3-C4-C8-C9 179°; C4-C8-C9-O10 -85°, 5.3
5: C2-C3-C4-C5 66°; C3-C4-C5-C6 71°; C4-C5-C6-O7 -113°; C3-C4-C8-C9 -166°; C4-C8-C9-O10 8°, 5.9